Bonds broken and formed, calculated (gas phase, 298.15 K, bond dissociation enthalpies in kJ/mol, ±2 kJ/mol):

CC(C)(C)c1ncc(C(=O)O)cn1 + F (hydrogen fluoride) -> CC(C)(C)c1ncc(F)cn1 + O=CO (formic acid); broken C-C in CC(C)(C)c1ncc(C(=O)O)cn1 448.4, F-H in F (hydrogen fluoride) 570.3; formed C-F in CC(C)(C)c1ncc(F)cn1 521.8, C-H in O=CO (formic acid) 411.6; ΔH 1018.7 - 933.4 = 85.3 kJ/mol